Isomers (computed, gas phase, 298.15 K):

C7H8ClNO2 (±0.2 kcal/mol)

isomer	ΔH relative to the lowest isomer listed (kcal/mol)
C#C[C@]1(Cl)C[C@@H]([N+](=O)[O-])[C@@H]1C	0.0
C#C[C@]1(Cl)C[C@H]([N+](=O)[O-])[C@H]1C	0.5
C#C[C@]1(Cl)C[C@H]([N+](=O)[O-])[C@@H]1C	1.2
C#C[C@]1(Cl)C[C@@H]([N+](=O)[O-])[C@H]1C	1.4

C10H20O4S (±0.7 kcal/mol)

isomer	ΔH relative to the lowest isomer listed (kcal/mol)
CC(C)(C)CC[C@H](CC(=O)O)S(C)(=O)=O	0.0
C[C@H](CS(C)(=O)=O)OC(=O)CC(C)(C)C	4.6

C7H12F2OS (±0.2 kcal/mol)

isomer	ΔH relative to the lowest isomer listed (kcal/mol)
CO[C@H]1C[C@@H](C(F)F)S[C@@H]1C	0.0
CO[C@H]1C[C@@H](C(F)F)S[C@H]1C	0.3
CO[C@H]1C[C@H](C(F)F)S[C@@H]1C	0.7
CO[C@H]1C[C@H](C(F)F)S[C@H]1C	1.1

C5H9F2NOS (±0.5 kcal/mol)

isomer	ΔH relative to the lowest isomer listed (kcal/mol)
CC(=O)NCSCC(F)F	0.0
NCCSC(=O)CC(F)F	7.8
CSCN(C=O)CC(F)F	9.4
CSCC(=N)OCC(F)F	18.1
CO/C(CC(F)F)=N/CS	25.0